Reaction enthalpies from bond strengths (computed, gas phase, 298.15 K, bond dissociation enthalpies in kJ/mol, ±2 kJ/mol)

CC#CC=COc1ccccc1 + hydrogen chloride, Cl -> ClCC#CC=COc1ccccc1 + hydrogen, [H][H]
Broken: C-H in CC#CC=COc1ccccc1 364.3, Cl-H in hydrogen chloride, Cl 431.1
Formed: C-Cl in ClCC#CC=COc1ccccc1 276.2, H-H in hydrogen, [H][H] 435.4
ΔH = 795.4 - 711.6 = 83.8 kJ/mol